Proton affinities of (4-pyridyl)benzene (c1ccc(-c2ccncc2)cc1), calculated (isolated molecules, 298.15 K, machine-learned potential, ±2 kJ/mol):

ion formed: atom; proton affinity (kJ/mol)
c1ccc(-c2cc[nH+]cc2)cc1: N; 956